## Isomers of C5H13NOSi, calculated (isolated molecules, 298.15 K, from a machine-learned potential, ±0.18 kcal/mol)

| isomer | enthalpy above the lowest of these (kcal/mol) |
| --- | --- |
| CN(/C=C/CO)C[SiH3] | 0.0 |
| CN(/C=C\CO)C[SiH3] | 2.2 |